Isomers of C6H10S, computed (isolated molecules, 298.15 K, ±0.17 kcal/mol)

| isomer | enthalpy above the lowest of these (kcal/mol) |
| --- | --- |
| C1C[C@@H]2CSC[C@H]12 | 0.0 |
| C1C[C@H]2CSC[C@H]12 | 14.8 |